Conformers (calculated, gas phase, atoms numbered as in the SMILES, hydrogens last, ±0.1 kcal/mol)

**CC(=O)N[C@@H](O[C@@H]1CCC[C@H](C)C1)c1nnsn1**

{"conformer": "1", "shape": "C1-C2-N4-C5 177°; C2-N4-C5-O6 104°; N4-C5-O6-C7 -69°; C5-O6-C7-C8 -71°; N4-C5-C14-N15 -35°; O6 on C7 equatorial; C12 on C11 equatorial", "energy_above_the_lowest_kcal_per_mol": 0.00}
{"conformer": "2", "shape": "C1-C2-N4-C5 -175°; C2-N4-C5-O6 79°; N4-C5-O6-C7 -118°; C5-O6-C7-C8 -80°; N4-C5-C14-N15 -34°; O6 on C7 equatorial; C12 on C11 equatorial", "energy_above_the_lowest_kcal_per_mol": 1.00}
{"conformer": "3", "shape": "C1-C2-N4-C5 176°; C2-N4-C5-O6 122°; N4-C5-O6-C7 -99°; C5-O6-C7-C8 59°; N4-C5-C14-N15 158°; O6 on C7 equatorial; C12 on C11 equatorial", "energy_above_the_lowest_kcal_per_mol": 2.74}
{"conformer": "4", "shape": "C1-C2-N4-C5 172°; C2-N4-C5-O6 175°; N4-C5-O6-C7 -160°; C5-O6-C7-C8 -159°; N4-C5-C14-N15 -37°; O6 on C7 equatorial; C12 on C11 equatorial", "energy_above_the_lowest_kcal_per_mol": 3.30}
{"conformer": "5", "shape": "C1-C2-N4-C5 18°; C2-N4-C5-O6 75°; N4-C5-O6-C7 -174°; C5-O6-C7-C8 -169°; N4-C5-C14-N15 -45°; O6 on C7 equatorial; C12 on C11 equatorial", "energy_above_the_lowest_kcal_per_mol": 3.88}

**CC(=O)N[C@@H](O[C@H]1CCC[C@@H](C)C1)c1nnsn1**

{"conformer": "1", "shape": "C1-C2-N4-C5 177°; C2-N4-C5-O6 104°; N4-C5-O6-C7 -71°; C5-O6-C7-C8 165°; N4-C5-C14-N15 154°; O6 on C7 equatorial; C12 on C11 equatorial", "energy_above_the_lowest_kcal_per_mol": 0.00}
{"conformer": "2", "shape": "C1-C2-N4-C5 178°; C2-N4-C5-O6 115°; N4-C5-O6-C7 -101°; C5-O6-C7-C8 75°; N4-C5-C14-N15 156°; O6 on C7 equatorial; C12 on C11 equatorial", "energy_above_the_lowest_kcal_per_mol": 1.24}
{"conformer": "3", "shape": "C1-C2-N4-C5 177°; C2-N4-C5-O6 117°; N4-C5-O6-C7 -102°; C5-O6-C7-C8 71°; N4-C5-C14-N15 156°; O6 on C7 equatorial; C12 on C11 equatorial", "energy_above_the_lowest_kcal_per_mol": 1.28}
{"conformer": "4", "shape": "C1-C2-N4-C5 -170°; C2-N4-C5-O6 84°; N4-C5-O6-C7 -166°; C5-O6-C7-C8 128°; N4-C5-C14-N15 -42°; O6 on C7 equatorial; C12 on C11 equatorial", "energy_above_the_lowest_kcal_per_mol": 1.66}
{"conformer": "5", "shape": "C1-C2-N4-C5 180°; C2-N4-C5-O6 120°; N4-C5-O6-C7 -99°; C5-O6-C7-C8 -67°; N4-C5-C14-N15 158°; O6 on C7 equatorial; C12 on C11 equatorial", "energy_above_the_lowest_kcal_per_mol": 2.25}

**CC(=O)N[C@@H](O[C@H]1CCC[C@H](C)C1)c1nnsn1**

{"conformer": "1", "shape": "C1-C2-N4-C5 -173°; C2-N4-C5-O6 80°; N4-C5-O6-C7 -116°; C5-O6-C7-C8 162°; N4-C5-C14-N15 157°; O6 on C7 axial; C12 on C11 equatorial", "energy_above_the_lowest_kcal_per_mol": 0.00}
{"conformer": "2", "shape": "C1-C2-N4-C5 179°; C2-N4-C5-O6 103°; N4-C5-O6-C7 -67°; C5-O6-C7-C8 167°; N4-C5-C14-N15 -35°; O6 on C7 equatorial; C12 on C11 axial", "energy_above_the_lowest_kcal_per_mol": 0.75}
{"conformer": "3", "shape": "C1-C2-N4-C5 178°; C2-N4-C5-O6 111°; N4-C5-O6-C7 -92°; C5-O6-C7-C8 82°; N4-C5-C14-N15 -35°; O6 on C7 equatorial; C12 on C11 axial", "energy_above_the_lowest_kcal_per_mol": 2.33}
{"conformer": "4", "shape": "C1-C2-N4-C5 177°; C2-N4-C5-O6 116°; N4-C5-O6-C7 -101°; C5-O6-C7-C8 73°; N4-C5-C14-N15 160°; O6 on C7 equatorial; C12 on C11 axial", "energy_above_the_lowest_kcal_per_mol": 2.68}
{"conformer": "5", "shape": "C1-C2-N4-C5 176°; C2-N4-C5-O6 175°; N4-C5-O6-C7 -172°; C5-O6-C7-C8 133°; N4-C5-C14-N15 147°; O6 on C7 axial; C12 on C11 equatorial", "energy_above_the_lowest_kcal_per_mol": 3.46}

**CC(=O)N[C@@H](O[C@@H]1CSCN1)[C@H]1CCNC1**

{"conformer": "1", "shape": "C1-C2-N4-C5 -167°; C2-N4-C5-O6 88°; N4-C5-O6-C7 -68°; C5-O6-C7-C8 -153°; N4-C5-C12-C13 174°", "energy_above_the_lowest_kcal_per_mol": 0.00}
{"conformer": "2", "shape": "C1-C2-N4-C5 -165°; C2-N4-C5-O6 88°; N4-C5-O6-C7 -69°; C5-O6-C7-C8 -153°; N4-C5-C12-C13 65°", "energy_above_the_lowest_kcal_per_mol": 0.27}
{"conformer": "3", "shape": "C1-C2-N4-C5 -178°; C2-N4-C5-O6 100°; N4-C5-O6-C7 -103°; C5-O6-C7-C8 -177°; N4-C5-C12-C13 -179°; hydrogen bond N11-H···O3 2.02 Å", "energy_above_the_lowest_kcal_per_mol": 0.62}
{"conformer": "4", "shape": "C1-C2-N4-C5 -165°; C2-N4-C5-O6 90°; N4-C5-O6-C7 -66°; C5-O6-C7-C8 -151°; N4-C5-C12-C13 -53°", "energy_above_the_lowest_kcal_per_mol": 1.67}
{"conformer": "5", "shape": "C1-C2-N4-C5 -172°; C2-N4-C5-O6 159°; N4-C5-O6-C7 -59°; C5-O6-C7-C8 -148°; N4-C5-C12-C13 -176°; hydrogen bond N4-H···N11 2.18 Å", "energy_above_the_lowest_kcal_per_mol": 2.63}

**CC(=O)N[C@@H](O[C@H]1CSCN1)[C@@H]1CCNC1**

{"conformer": "1", "shape": "C1-C2-N4-C5 178°; C2-N4-C5-O6 93°; N4-C5-O6-C7 -76°; C5-O6-C7-C8 98°; N4-C5-C12-C13 -63°", "energy_above_the_lowest_kcal_per_mol": 0.00}
{"conformer": "2", "shape": "C1-C2-N4-C5 10°; C2-N4-C5-O6 109°; N4-C5-O6-C7 -66°; C5-O6-C7-C8 177°; N4-C5-C12-C13 -65°", "energy_above_the_lowest_kcal_per_mol": 0.28}
{"conformer": "3", "shape": "C1-C2-N4-C5 180°; C2-N4-C5-O6 94°; N4-C5-O6-C7 -79°; C5-O6-C7-C8 104°; N4-C5-C12-C13 -63°", "energy_above_the_lowest_kcal_per_mol": 0.94}
{"conformer": "4", "shape": "C1-C2-N4-C5 180°; C2-N4-C5-O6 97°; N4-C5-O6-C7 -65°; C5-O6-C7-C8 -176°; N4-C5-C12-C13 -70°; hydrogen bond N11-H···O3 2.13 Å", "energy_above_the_lowest_kcal_per_mol": 1.37}
{"conformer": "5", "shape": "C1-C2-N4-C5 -175°; C2-N4-C5-O6 109°; N4-C5-O6-C7 -91°; C5-O6-C7-C8 -72°; N4-C5-C12-C13 179°; hydrogen bond N11-H···O3 2.07 Å", "energy_above_the_lowest_kcal_per_mol": 1.42}

**CC(=O)N[C@@H](Oc1cc(F)cs1)C(C)C**

{"conformer": "1", "shape": "C1-C2-N4-C5 -179°; C2-N4-C5-O6 121°; N4-C5-O6-C7 -72°; C5-O6-C7-C8 -5°; N4-C5-C13-C14 67°", "energy_above_the_lowest_kcal_per_mol": 0.00}
{"conformer": "2", "shape": "C1-C2-N4-C5 179°; C2-N4-C5-O6 121°; N4-C5-O6-C7 -73°; C5-O6-C7-C8 -4°; N4-C5-C13-C14 176°", "energy_above_the_lowest_kcal_per_mol": 0.42}
{"conformer": "3", "shape": "C1-C2-N4-C5 -178°; C2-N4-C5-O6 128°; N4-C5-O6-C7 -71°; C5-O6-C7-C8 170°; N4-C5-C13-C14 -179°", "energy_above_the_lowest_kcal_per_mol": 1.75}
{"conformer": "4", "shape": "C1-C2-N4-C5 -179°; C2-N4-C5-O6 129°; N4-C5-O6-C7 -69°; C5-O6-C7-C8 165°; N4-C5-C13-C14 -61°", "energy_above_the_lowest_kcal_per_mol": 2.18}
{"conformer": "5", "shape": "C1-C2-N4-C5 15°; C2-N4-C5-O6 73°; N4-C5-O6-C7 -156°; C5-O6-C7-C8 0°; N4-C5-C13-C14 70°", "energy_above_the_lowest_kcal_per_mol": 3.59}